**Conformers, computed (gas phase, atoms numbered as in the SMILES, hydrogens last, ±0.4 kJ/mol)**

CC(C)(C)[C@H]1C[C@@H](CO)CCC1=O

conformer: shape | ΔE (kJ/mol)
1: C1-C2-C5-C6 60°; C6-C7-C8-O9 -62°; C7-C8-O9-H29 179° | 0.0
2: C1-C2-C5-C6 177°; C6-C7-C8-O9 -176°; C7-C8-O9-H29 -180° | 0.2
3: C1-C2-C5-C6 177°; C6-C7-C8-O9 -60°; C7-C8-O9-H29 -69° | 1.3
4: C1-C2-C5-C6 177°; C6-C7-C8-O9 -175°; C7-C8-O9-H29 -72° | 1.9
5: C1-C2-C5-C6 59°; C6-C7-C8-O9 60°; C7-C8-O9-H29 73° | 3.2

CC(C)(C)[C@H]1C[C@H](F)CCC1=O

conformer: shape; ΔE (kJ/mol)
1: C1-C2-C5-C6 59°; 0.0
2: C1-C2-C5-C6 -50°; 13.3
3: C1-C2-C5-C6 54°; 15.4
4: C1-C2-C5-C6 58°; 26.1

CC(C)(C)[C@H]1C[C@@H](F)CCC1=O

1: C1-C2-C5-C6 59°; 0.0
2: C1-C2-C5-C6 -68°; 10.7
3: C1-C2-C5-C6 170°; 12.8
4: C1-C2-C5-C6 67°; 13.5

CC(C)(C)[C@H]1C[C@H](O)CCC1=O

conformer: shape | ΔE (kJ/mol)
1: C1-C2-C5-C6 177°; C6-C7-O8-H26 177° | 0.0
2: C1-C2-C5-C6 60°; C6-C7-O8-H26 -62° | 6.4
3: C1-C2-C5-C6 166°; C6-C7-O8-H26 -178° | 12.6
4: C1-C2-C5-C6 -66°; C6-C7-O8-H26 174° | 14.6
5: C1-C2-C5-C6 49°; C6-C7-O8-H26 -68° | 16.3

CC(C)(C)[C@H]1C[C@H]([N+](=O)[O-])CCC1=O

1: C1-C2-C5-C6 64°; C6-C7-N8-O9 54° | 0.0
2: C1-C2-C5-C6 -48°; C6-C7-N8-O9 -68° | 10.5
3: C1-C2-C5-C6 174°; C6-C7-N8-O9 -50° | 12.4
4: C1-C2-C5-C6 173°; C6-C7-N8-O9 -55° | 14.2
5: C1-C2-C5-C6 -64°; C6-C7-N8-O9 -67° | 23.0

CC(C)(C)[C@H]1C[C@@H](c2ccccc2)CCC1=O

1: C1-C2-C5-C6 -61°; C6-C7-C8-C9 -119° | 0.0
2: C1-C2-C5-C6 -74°; C6-C7-C8-C9 61° | 11.3
3: C1-C2-C5-C6 48°; C6-C7-C8-C9 47° | 11.6